# Conformers, calculated (gas phase, atoms numbered as in the SMILES, hydrogens last, from a machine-learned potential, ±0.4 kJ/mol)

## N[C@@H](CO)CS

conformer  shape                                                                                                                     relative energy (kJ/mol)
1          H7-N1-C2-C3 172°; N1-C2-C3-O4 -56°; C2-C3-O4-H12 39°; N1-C2-C5-S6 60°; C2-C5-S6-H15 67°; hydrogen bond O4-H···N1 2.22 Å   0.0
2          H7-N1-C2-C3 69°; N1-C2-C3-O4 55°; C2-C3-O4-H12 -41°; N1-C2-C5-S6 60°; C2-C5-S6-H15 -88°; hydrogen bond O4-H···N1 2.23 Å   1.0
3          H7-N1-C2-C3 165°; N1-C2-C3-O4 -56°; C2-C3-O4-H12 41°; N1-C2-C5-S6 -56°; C2-C5-S6-H15 85°; hydrogen bond O4-H···N1 2.21 Å  3.6
4          H7-N1-C2-C3 88°; N1-C2-C3-O4 45°; C2-C3-O4-H12 61°; N1-C2-C5-S6 -63°; C2-C5-S6-H15 62°; hydrogen bond N1-H···O4 2.30 Å    5.6
5          H7-N1-C2-C3 51°; N1-C2-C3-O4 -62°; C2-C3-O4-H12 172°; N1-C2-C5-S6 61°; C2-C5-S6-H15 -76°                                  5.6

## CC(=O)C1(C=O)CCNCC1

conformer  shape                                                                    relative energy (kJ/mol)
1          C1-C2-C4-C5 -79°; C2-C4-C5-O6 101°; C2 on C4 axial; C5 on C4 equatorial  0.0
2          C1-C2-C4-C5 -76°; C2-C4-C5-O6 97°; C2 on C4 equatorial; C5 on C4 axial   2.3
3          C1-C2-C4-C5 80°; C2-C4-C5-O6 -109°; C2 on C4 axial; C5 on C4 equatorial  2.6
4          C1-C2-C4-C5 -57°; C2-C4-C5-O6 -11°; C2 on C4 axial; C5 on C4 equatorial  4.7
5          C1-C2-C4-C5 73°; C2-C4-C5-O6 -1°; C2 on C4 axial; C5 on C4 equatorial    5.3

## F/C=C\Cc1ccco1

conformer  shape                                relative energy (kJ/mol)
1          C2-C3-C4-C5 126°; C3-C4-C5-C6 -115°  0.0
2          C2-C3-C4-C5 120°; C3-C4-C5-C6 114°   0.7
3          C2-C3-C4-C5 -16°; C3-C4-C5-C6 115°   9.2

## CN(/C=C/N)C[SiH3]

conformer  shape                                                    relative energy (kJ/mol)
1          C1-N2-C3-C4 -4°; C3-C4-N5-H13 133°; C1-N2-C6-Si7 75°     0.0
2          C1-N2-C3-C4 -131°; C3-C4-N5-H13 11°; C1-N2-C6-Si7 -149°  0.2

## CN(/C=C\N)C[SiH3]

conformer  shape                                                    relative energy (kJ/mol)
1          C1-N2-C3-C4 -154°; C3-C4-N5-H13 151°; C1-N2-C6-Si7 81°   0.0
2          C1-N2-C3-C4 -83°; C3-C4-N5-H13 -151°; C1-N2-C6-Si7 75°   0.8
3          C1-N2-C3-C4 153°; C3-C4-N5-H13 -24°; C1-N2-C6-Si7 69°    5.5
4          C1-N2-C3-C4 -80°; C3-C4-N5-H13 -151°; C1-N2-C6-Si7 -63°  7.1

## CCO[C@@]1(C[C@H]2CCC[C@@H]3SCC[C@]23C)CSCN1

conformer  shape                                                                                                                                                   relative energy (kJ/mol)
1          C1-C2-O3-C4 172°; C2-O3-C4-C5 61°; O3-C4-C5-C6 151°; C4-C5-C6-C7 58°; C5 on C6 equatorial; S11 on C10 axial; C13 on C14 equatorial; C15 on C14 axial    0.0
2          C1-C2-O3-C4 -171°; C2-O3-C4-C5 -116°; O3-C4-C5-C6 62°; C4-C5-C6-C7 92°; C5 on C6 equatorial; S11 on C10 axial; C13 on C14 equatorial; C15 on C14 axial  3.3
3          C1-C2-O3-C4 161°; C2-O3-C4-C5 64°; O3-C4-C5-C6 -175°; C4-C5-C6-C7 93°                                                                                   7.4
4          C1-C2-O3-C4 71°; C2-O3-C4-C5 -94°; O3-C4-C5-C6 -28°; C4-C5-C6-C7 162°; C5 on C6 equatorial; S11 on C10 axial; C13 on C14 equatorial; C15 on C14 axial   14.1
5          C1-C2-O3-C4 128°; C2-O3-C4-C5 175°; O3-C4-C5-C6 34°; C4-C5-C6-C7 59°; C5 on C6 equatorial; S11 on C10 axial; C13 on C14 equatorial; C15 on C14 axial    16.1